Computed positions (Å), displacements from the relaxed shape (Å), forces (eV/Å, ±0.009) and work on the way back, half of force times distance (eV), distorted molecules. Atoms in the order of the SMILES, hydrogens last

**CO/C(C)=N/CC(=O)O**

atom,x (Å),y (Å),z (Å),dx (Å),dy (Å),dz (Å),Fx (eV/Å),Fy (eV/Å),Fz (eV/Å),work (eV)
C1,-1.843,0.964,1.539,-0.014,0.014,-0.003,2.209,-0.670,-0.052,0.020
O2,-1.514,-0.443,1.325,-0.006,-0.018,-0.003,0.052,1.221,0.075,0.011
C3,-0.499,-0.656,0.463,0.009,0.011,-0.008,-0.850,-1.242,0.586,0.013
C4,-0.238,-2.110,0.311,-0.002,0.019,-0.006,-0.598,-0.945,1.749,0.014
N5,0.111,0.262,-0.119,0.010,-0.023,-0.008,0.492,1.582,-0.472,0.014
C6,1.176,-0.040,-1.058,-0.002,0.000,-0.032,-0.218,0.372,1.263,0.020
C7,1.775,1.244,-1.608,-0.003,0.012,0.003,-1.268,-0.266,0.628,-0.001
O8,2.664,1.197,-2.375,-0.016,-0.014,0.025,1.869,0.060,-1.534,0.035
O9,1.225,2.385,-1.194,0.008,0.023,-0.021,-1.061,-0.673,1.113,0.024
H10,-2.622,0.989,2.230,0.018,0.041,-0.031,-1.163,-0.184,1.156,0.032
H11,-0.958,1.517,1.932,0.010,0.033,-0.004,-0.652,-0.490,-0.345,0.011
H12,-2.161,1.393,0.627,-0.017,-0.022,0.017,-0.202,0.477,-0.982,0.012
H13,0.779,-2.348,0.637,-0.008,0.003,0.017,-0.178,-0.002,-0.057,0.000
H14,-0.356,-2.435,-0.688,-0.015,-0.013,0.038,0.007,-0.168,-1.160,0.021
H15,-0.976,-2.699,0.925,-0.052,0.006,0.000,0.894,0.664,-0.516,0.021
H16,0.821,-0.668,-1.840,-0.021,-0.020,0.028,-0.210,-0.277,-0.963,0.009
H17,1.984,-0.585,-0.583,-0.009,-0.004,-0.043,0.265,-0.059,0.146,0.004
H18,0.527,2.058,-0.549,0.007,-0.022,0.004,0.610,0.599,-0.638,0.006

Sum of the work: 0.264 eV. Energy above the relaxed shape: 0.264 eV

**O[C@H](F)CC(F)(F)F**

atom,x (Å),y (Å),z (Å),dx (Å),dy (Å),dz (Å),Fx (eV/Å),Fy (eV/Å),Fz (eV/Å),work (eV)
O1,-0.987,-0.675,1.756,0.030,0.006,-0.035,-2.235,1.789,0.100,0.030
C2,-0.254,-0.789,0.661,-0.101,-0.055,-0.057,3.643,3.173,1.422,0.312
F3,1.070,-0.898,1.213,-0.070,0.010,0.042,-0.260,-0.752,-1.232,0.021
C4,-0.216,0.626,-0.021,0.047,0.038,-0.018,-3.772,-2.073,2.700,0.152
C5,0.457,0.659,-1.213,-0.087,0.000,0.058,8.148,0.810,-7.923,0.584
F6,0.344,1.736,-2.053,0.060,-0.061,-0.128,-1.161,0.208,1.880,0.161
F7,0.317,-0.332,-2.167,0.074,0.020,-0.067,-0.789,-0.177,2.339,0.109
F8,1.948,0.689,-1.067,0.091,0.072,-0.011,-3.069,-0.451,0.672,0.160
H9,-1.152,-1.457,2.232,-0.119,0.085,0.016,-0.025,-1.594,0.449,0.063
H10,-0.415,-1.574,-0.010,-0.058,0.009,-0.074,-0.295,-1.345,-0.785,-0.032
H11,-1.232,0.792,-0.350,0.072,0.040,-0.080,-0.739,0.221,0.173,0.029
H12,0.014,1.398,0.684,-0.044,0.013,0.019,0.553,0.191,0.205,0.009

Sum of the work: 1.598 eV. Energy above the relaxed shape: 1.640 eV

**N#Cc1ccc(-c2ncccc2C2CC2)cc1**

atom,x (Å),y (Å),z (Å),dx (Å),dy (Å),dz (Å),Fx (eV/Å),Fy (eV/Å),Fz (eV/Å),work (eV)
N1,2.866,-5.260,-1.749,0.097,0.071,-0.101,-0.599,2.117,1.396,0.024
C2,2.374,-4.234,-1.407,0.175,0.100,0.092,0.684,-3.837,-3.171,0.278
C3,1.536,-3.102,-1.515,0.042,-0.003,-0.206,-0.684,0.221,3.681,0.394
C4,0.150,-3.059,-2.006,-0.099,-0.153,-0.094,13.198,19.799,14.305,2.840
C5,-0.425,-1.832,-1.684,0.000,-0.122,0.043,0.132,0.488,-2.409,0.082
C6,0.304,-0.708,-1.033,0.185,-0.007,-0.105,-15.463,3.270,-7.210,1.063
C7,-0.535,0.631,-0.906,0.083,0.052,-0.129,-0.103,-1.776,2.157,0.190
N8,-1.302,0.971,-1.999,-0.144,-0.067,-0.083,3.692,-4.701,0.093,0.112
C9,-1.677,2.129,-2.015,0.116,-0.079,-0.120,-3.140,7.137,2.533,0.616
C10,-1.726,2.903,-0.643,0.191,-0.075,0.103,-2.729,4.147,-3.601,0.602
C11,-1.364,2.518,0.600,0.034,0.039,0.163,3.048,-5.814,-9.581,0.842
C12,-0.652,1.266,0.401,0.092,0.019,-0.055,-0.303,-0.487,2.022,0.074
C13,-0.190,0.680,1.799,0.044,0.026,0.079,-0.759,0.415,-1.535,0.072
C14,-0.601,1.121,3.284,-0.025,-0.105,0.217,0.477,9.144,-10.438,1.619
C15,0.815,1.448,2.507,-0.001,0.069,-0.025,1.126,-3.382,4.219,0.170
C16,1.241,-0.793,-0.327,-0.129,0.107,0.015,15.381,-5.417,7.650,1.225
C17,1.914,-2.229,-0.493,-0.145,-0.140,0.038,2.176,4.608,0.569,0.470
H18,-0.240,-3.610,-2.424,-0.062,0.080,0.096,-11.753,-17.445,-13.162,0.965
H19,-1.321,-1.531,-2.300,0.057,0.008,-0.094,0.691,-0.372,1.333,0.044
H20,-2.177,2.577,-2.949,0.035,0.037,-0.114,0.660,-0.536,1.740,0.098
H21,-2.287,3.934,-0.713,0.140,0.005,0.062,0.989,-1.995,-0.159,-0.059
H22,-1.693,2.900,1.392,-0.175,-0.144,0.041,-2.071,3.086,6.405,-0.090
H23,-0.128,-0.351,1.685,0.005,0.069,-0.011,0.688,-1.672,0.253,0.057
H24,-0.569,0.484,3.956,0.165,-0.034,0.091,0.035,-5.698,6.075,-0.376
H25,-1.256,2.059,3.231,-0.057,-0.046,0.111,0.808,-1.871,0.895,-0.070
H26,1.095,2.410,2.185,-0.011,0.054,0.010,-0.032,1.028,-0.129,-0.027
H27,1.646,0.842,3.113,0.039,0.047,0.136,-1.533,1.503,-1.800,0.117
H28,1.956,-0.072,0.198,0.140,0.043,-0.053,-1.886,-0.816,-0.661,0.132
H29,3.010,-2.157,0.028,-0.023,0.081,0.113,-2.732,-1.144,-1.469,0.098

Sum of the work: 11.560 eV. Energy above the relaxed shape: 10.956 eV